Bonds broken and formed, computed (isolated molecules, 298.15 K, bond dissociation enthalpies in kJ/mol, ±1.8 kJ/mol):

BCC(=O)O + hydrogen bromide, Br → O=C(O)Br + BC: ΔH 38 kJ/mol
  broken: C-C in BCC(=O)O 357, Br-H in hydrogen bromide, Br 365
  formed: C-Br in O=C(O)Br 288, C-H in BC 396